Computed bonds broken and formed (gas phase, 298.15 K, bond dissociation enthalpies in kcal/mol, ±0.6 kcal/mol):

CN(C)CC(=O)N(C)CC(N)=O + F -> CN(C)CC(=O)N(C)CF + NC=O
Broken: C-C in CN(C)CC(=O)N(C)CC(N)=O 82.1, F-H in F 136.3
Formed: C-F in CN(C)CC(=O)N(C)CF 109.8, C-H in NC=O 93.8
ΔH = 218.4 - 203.6 = 14.8 kcal/mol

CN(C)CC(=O)N(C)CCC(=O)O + Cl -> O=C(O)CCCl + CNC(=O)CN(C)C
Broken: C-N in CN(C)CC(=O)N(C)CCC(=O)O 91.4, Cl-H in Cl 103.0
Formed: C-Cl in O=C(O)CCCl 84.0, N-H in CNC(=O)CN(C)C 110.4
ΔH = 194.4 - 194.4 = 0.0 kcal/mol